## Binding of pairs of molecules, calculated (gas phase, best geometry found, against the relaxed molecules far apart, ±0.4 kJ/mol)

{"pair": "FC(F)CBr with O=c1cccc[nH]1 (2-pyridone)", "energy_gained_on_contact_kj_per_mol": 35, "closest_contact": "H···O 2.44 Å"}
{"pair": "O=C(S)C[SiH3] with N#Cc1ccccc1 (benzonitrile)", "energy_gained_on_contact_kj_per_mol": 27, "closest_contact": "O···H 2.27 Å"}
{"pair": "CP(C)C1CC1 with O=c1cc[nH]c(=O)[nH]1 (uracil)", "energy_gained_on_contact_kj_per_mol": 38, "closest_contact": "P···H 2.43 Å"}
{"pair": "CC(C)=O (acetone) with N#N (nitrogen)", "energy_gained_on_contact_kj_per_mol": 6, "closest_contact": "H···N 3.12 Å"}